Conformers, computed (gas phase, atoms numbered as in the SMILES, hydrogens last, from a machine-learned potential, ±0.1 kcal/mol):

C#C/C=C\CC#CC

conformer: shape; ΔE (kcal/mol)
- 1: C3-C4-C5-C6 -128°; 0.00
- 2: C3-C4-C5-C6 -125°; 0.00

O=C(O)OB(O)[C@@H]1CCC[C@H](Cl)O1

conformer: shape | ΔE (kcal/mol)
- 1: O1-C2-O3-H14 0°; O1-C2-O4-B5 -1°; C2-O4-B5-O6 0°; O4-B5-O6-H15 1°; O4-B5-C7-C8 136°; B5 on C7 equatorial; Cl12 on C11 equatorial; hydrogen bond O6-H···O1 1.87 Å | 0.00
- 2: O1-C2-O3-H14 0°; O1-C2-O4-B5 -1°; C2-O4-B5-O6 0°; O4-B5-O6-H15 0°; O4-B5-C7-C8 -61°; B5 on C7 equatorial; Cl12 on C11 equatorial; hydrogen bond O6-H···O1 1.89 Å | 0.33
- 3: O1-C2-O3-H14 -179°; O1-C2-O4-B5 179°; C2-O4-B5-O6 -1°; O4-B5-O6-H15 180°; O4-B5-C7-C8 -57°; B5 on C7 equatorial; Cl12 on C11 equatorial; hydrogen bond O3-H···O6 1.78 Å; hydrogen bond O6-H···O13 2.08 Å | 1.33
- 4: O1-C2-O3-H14 -178°; O1-C2-O4-B5 36°; C2-O4-B5-O6 -160°; O4-B5-O6-H15 -174°; O4-B5-C7-C8 164°; B5 on C7 equatorial; Cl12 on C11 equatorial | 5.05

COC(=O)C/N=C/CS(C)(=O)=O

- 1: C1-O2-C3-O4 -1°; O2-C3-C5-N6 159°; C3-C5-N6-C7 105°; N6-C7-C8-S9 108°; C7-C8-S9-C10 -66° | 0.00
- 2: C1-O2-C3-O4 0°; O2-C3-C5-N6 -36°; C3-C5-N6-C7 116°; N6-C7-C8-S9 104°; C7-C8-S9-C10 -67° | 1.42
- 3: C1-O2-C3-O4 -2°; O2-C3-C5-N6 149°; C3-C5-N6-C7 83°; N6-C7-C8-S9 -105°; C7-C8-S9-C10 71° | 2.15

CC(C)CC(=O)OCc1ccc(N)cc1

- 1: C1-C2-C4-C5 -60°; C2-C4-C5-O6 -66°; C4-C5-O7-C8 -171°; C5-O7-C8-C9 83°; O7-C8-C9-C10 81° | 0.00
- 2: C1-C2-C4-C5 -54°; C2-C4-C5-O6 115°; C4-C5-O7-C8 171°; C5-O7-C8-C9 -82°; O7-C8-C9-C10 97° | 0.01
- 3: C1-C2-C4-C5 60°; C2-C4-C5-O6 63°; C4-C5-O7-C8 173°; C5-O7-C8-C9 -83°; O7-C8-C9-C10 -82° | 0.03
- 4: C1-C2-C4-C5 171°; C2-C4-C5-O6 -24°; C4-C5-O7-C8 -180°; C5-O7-C8-C9 86°; O7-C8-C9-C10 84° | 0.40
- 5: C1-C2-C4-C5 -170°; C2-C4-C5-O6 23°; C4-C5-O7-C8 -173°; C5-O7-C8-C9 82°; O7-C8-C9-C10 78° | 0.48

C=C[C@@H](Br)C[C@@H](C=C)c1ccc(C(F)(F)F)cc1

- 1: C1-C2-C3-Br4 114°; C2-C3-C5-C6 177°; C3-C5-C6-C7 -179°; C5-C6-C7-C8 2°; C5-C6-C9-C10 107° | 0.00
- 2: C1-C2-C3-Br4 -120°; C2-C3-C5-C6 177°; C3-C5-C6-C7 180°; C5-C6-C7-C8 3°; C5-C6-C9-C10 106° | 0.70
- 3: C1-C2-C3-Br4 -120°; C2-C3-C5-C6 176°; C3-C5-C6-C7 179°; C5-C6-C7-C8 3°; C5-C6-C9-C10 107° | 0.74
- 4: C1-C2-C3-Br4 115°; C2-C3-C5-C6 67°; C3-C5-C6-C7 65°; C5-C6-C7-C8 -117°; C5-C6-C9-C10 -53° | 1.10
- 5: C1-C2-C3-Br4 112°; C2-C3-C5-C6 72°; C3-C5-C6-C7 166°; C5-C6-C7-C8 129°; C5-C6-C9-C10 128° | 2.37

C#CC[C@@H](O)/C=C/C=O

- 1: C2-C3-C4-O5 59°; C3-C4-O5-H14 -53°; C3-C4-C6-C7 -120°; C6-C7-C8-O9 -179° | 0.00
- 2: C2-C3-C4-O5 -60°; C3-C4-O5-H14 54°; C3-C4-C6-C7 -129°; C6-C7-C8-O9 -180° | 0.28
- 3: C2-C3-C4-O5 57°; C3-C4-O5-H14 -52°; C3-C4-C6-C7 103°; C6-C7-C8-O9 179° | 0.58
- 4: C2-C3-C4-O5 176°; C3-C4-O5-H14 -176°; C3-C4-C6-C7 -114°; C6-C7-C8-O9 180° | 0.79
- 5: C2-C3-C4-O5 176°; C3-C4-O5-H14 179°; C3-C4-C6-C7 119°; C6-C7-C8-O9 180° | 1.14